## Effects of one substituent, computed (isolated molecules, 298.15 K, ±2 kJ/mol)

### Bond dissociation enthalpy

substituent	molecule	product	bond dissociation enthalpy (kJ/mol)
H	Brc1ccccc1	Brc1[c]cccc1 + [H]	477
carboxy	O=C(O)c1cccc(Br)c1	O=C(O)c1cc[c]c(Br)c1 + [H]	478
acetyl	CC(=O)c1cccc(Br)c1	CC(=O)c1cc[c]c(Br)c1 + [H]	478
formyl	O=Cc1cccc(Br)c1	O=Cc1cc[c]c(Br)c1 + [H]	478
aminomethyl	NCc1cccc(Br)c1	NCc1cc[c]c(Br)c1 + [H]	478
hydroxymethyl	OCc1cccc(Br)c1	OCc1cc[c]c(Br)c1 + [H]	478
benzyl	Brc1cccc(Cc2ccccc2)c1	Brc1[c]ccc(Cc2ccccc2)c1 + [H]	478
isopropyl	CC(C)c1cccc(Br)c1	CC(C)c1cc[c]c(Br)c1 + [H]	478
ethynyl	C#Cc1cccc(Br)c1	C#Cc1cc[c]c(Br)c1 + [H]	478
tert-butyl	CC(C)(C)c1cccc(Br)c1	CC(C)(C)c1cc[c]c(Br)c1 + [H]	478
trifluoromethyl	FC(F)(F)c1cccc(Br)c1	FC(F)(F)c1cc[c]c(Br)c1 + [H]	479
cyclopropyl	Brc1cccc(C2CC2)c1	Brc1[c]ccc(C2CC2)c1 + [H]	479
cyano	N#Cc1cccc(Br)c1	N#Cc1cc[c]c(Br)c1 + [H]	479
nitro	O=[N+]([O-])c1cccc(Br)c1	O=[N+]([O-])c1cc[c]c(Br)c1 + [H]	480
bromo	Brc1cccc(Br)c1	Brc1[c]ccc(Br)c1 + [H]	480
chloro	Clc1cccc(Br)c1	Clc1cc[c]c(Br)c1 + [H]	480
mercapto	Sc1cccc(Br)c1	Sc1cc[c]c(Br)c1 + [H]	480
amino	Nc1cccc(Br)c1	Nc1cc[c]c(Br)c1 + [H]	481
hydroxy	Oc1cccc(Br)c1	Oc1cc[c]c(Br)c1 + [H]	481
dimethylamino	CN(C)c1cccc(Br)c1	CN(C)c1cc[c]c(Br)c1 + [H]	482

substituent	molecule	product	bond dissociation enthalpy (kJ/mol)
carboxy	N=C(CCl)OCC(=O)O	N=C([O])CCl + [CH2]C(=O)O	319
H	COC(=N)CCl	[CH3] + N=C([O])CCl	338
methylsulfonyl	CS(=O)(=O)COC(=N)CCl	[CH2]S(C)(=O)=O + N=C([O])CCl	338
amino	N=C(CCl)OCN	N=C([O])CCl + [CH2]N	344
trifluoromethoxy	N=C(CCl)OCOC(F)(F)F	N=C([O])CCl + [CH2]OC(F)(F)F	352
fluoro	N=C(CCl)OCF	N=C([O])CCl + [CH2]F	365

### Deprotonation enthalpy

substituent	molecule	product	deprotonation enthalpy (kJ/mol)
nitro	N#CC1CC(=O)N([N+](=O)[O-])C1	N#CC1[CH-]C(=O)N([N+](=O)[O-])C1	1417
cyano	N#CC1CC(=O)N(C#N)C1	N#CC1[CH-]C(=O)N(C#N)C1	1427
methylsulfonyl	CS(=O)(=O)N1CC(C#N)CC1=O	CS(=O)(=O)N1CC(C#N)[CH-]C1=O	1433
acetoxy	CC(=O)ON1CC(C#N)CC1=O	CC(=O)ON1CC(C#N)[CH-]C1=O	1443
carbamoyl	N#CC1CC(=O)N(C(N)=O)C1	N#CC1[CH-]C(=O)N(C(N)=O)C1	1448
fluoro	N#CC1CC(=O)N(F)C1	N#CC1[CH-]C(=O)N(F)C1	1449
trifluoromethyl	N#CC1CC(=O)N(C(F)(F)F)C1	N#CC1[CH-]C(=O)N(C(F)(F)F)C1	1450
acetyl	CC(=O)N1CC(C#N)CC1=O	CC(=O)N1CC(C#N)[CH-]C1=O	1451
chloro	N#CC1CC(=O)N(Cl)C1	N#CC1[CH-]C(=O)N(Cl)C1	1460
acetamido	CC(=O)NN1CC(C#N)CC1=O	CC(=O)NN1CC(C#N)[CH-]C1=O	1460
hydroxy	N#CC1CC(=O)N(O)C1	N#CC1[CH-]C(=O)N(O)C1	1464
methoxy	CON1CC(C#N)CC1=O	CON1CC(C#N)[CH-]C1=O	1477
hydroxymethyl	N#CC1CC(=O)N(CO)C1	N#CC1[CH-]C(=O)N(CO)C1	1478
phenyl	N#CC1CC(=O)N(c2ccccc2)C1	N#CC1[CH-]C(=O)N(c2ccccc2)C1	1480
vinyl	C=CN1CC(C#N)CC1=O	C=CN1CC(C#N)[CH-]C1=O	1481
methylthio	CSN1CC(C#N)CC1=O	CSN1CC(C#N)[CH-]C1=O	1482
benzyl	N#CC1CC(=O)N(Cc2ccccc2)C1	N#CC1[CH-]C(=O)N(Cc2ccccc2)C1	1499
tert-butyl	CC(C)(C)N1CC(C#N)CC1=O	CC(C)(C)N1CC(C#N)[CH-]C1=O	1508
H	N#CC1CNC(=O)C1	N#CC1[CH-]C(=O)NC1	1510
methyl	CN1CC(C#N)CC1=O	CN1CC(C#N)[CH-]C1=O	1511